Effects of one substituent, calculated (isolated molecules, 298.15 K, ±2 kJ/mol):

**Bond dissociation enthalpy**

substituent: molecule; product; bond dissociation enthalpy (kJ/mol)
amino: NCNc1cccc(C=O)c1; NCNc1cc[c]c(C=O)c1 + [H]; 478
ethynyl: C#CCNc1cccc(C=O)c1; C#CCNc1cc[c]c(C=O)c1 + [H]; 479
chloro: O=Cc1cccc(NCCl)c1; O=Cc1[c]ccc(NCCl)c1 + [H]; 479
bromo: O=Cc1cccc(NCBr)c1; O=Cc1[c]ccc(NCBr)c1 + [H]; 479
tert-butyl: CC(C)(C)CNc1cccc(C=O)c1; CC(C)(C)CNc1cc[c]c(C=O)c1 + [H]; 479
vinyl: C=CCNc1cccc(C=O)c1; C=CCNc1cc[c]c(C=O)c1 + [H]; 479
H: CNc1cccc(C=O)c1; CNc1cc[c]c(C=O)c1 + [H]; 479
acetamido: CC(=O)NCNc1cccc(C=O)c1; CC(=O)NCNc1cc[c]c(C=O)c1 + [H]; 479
carbamoyl: NC(=O)CNc1cccc(C=O)c1; NC(=O)CNc1cc[c]c(C=O)c1 + [H]; 479
benzyl: O=Cc1cccc(NCCc2ccccc2)c1; O=Cc1[c]ccc(NCCc2ccccc2)c1 + [H]; 479
carboxy: O=Cc1cccc(NCC(=O)O)c1; O=Cc1[c]ccc(NCC(=O)O)c1 + [H]; 479
methylsulfonyl: CS(=O)(=O)CNc1cccc(C=O)c1; CS(=O)(=O)CNc1cc[c]c(C=O)c1 + [H]; 480

2-thienyl: O=C(CO)Cc1cccs1; O=C([CH]O)Cc1cccs1 + [H]; 334
difluoromethyl: O=C(CO)CC(F)F; O=C([CH]O)CC(F)F + [H]; 334
ethynyl: C#CCC(=O)CO; C#CCC(=O)[CH]O + [H]; 335
acetyl: CC(=O)CC(=O)CO; CC(=O)CC(=O)[CH]O + [H]; 335
phenyl: O=C(CO)Cc1ccccc1; O=C([CH]O)Cc1ccccc1 + [H]; 336
4-chlorophenyl: O=C(CO)Cc1ccc(Cl)cc1; O=C([CH]O)Cc1ccc(Cl)cc1 + [H]; 337
tert-butyl: CC(C)(C)CC(=O)CO; CC(C)(C)CC(=O)[CH]O + [H]; 337
oxiranyl: O=C(CO)CC1CO1; O=C([CH]O)CC1CO1 + [H]; 337
vinyl: C=CCC(=O)CO; C=CCC(=O)[CH]O + [H]; 338
methylthio: CSCC(=O)CO; CSCC(=O)[CH]O + [H]; 338
aminomethyl: NCCC(=O)CO; NCCC(=O)[CH]O + [H]; 340
silyl: O=C(CO)C[SiH3]; O=C([CH]O)C[SiH3] + [H]; 340

**Hydrogenation of the C=C bond with [H][H]**

substituent: molecule; product; reaction enthalpy (kJ/mol)
carboxy: C=CC(OC(=O)CC(=O)O)S(C)(=O)=O; CCC(OC(=O)CC(=O)O)S(C)(=O)=O; -138
silyl: C=CC(OC(=O)C[SiH3])S(C)(=O)=O; CCC(OC(=O)C[SiH3])S(C)(=O)=O; -135
chloromethyl: C=CC(OC(=O)CCCl)S(C)(=O)=O; CCC(OC(=O)CCCl)S(C)(=O)=O; -135
H: C=CC(OC(C)=O)S(C)(=O)=O; CCC(OC(C)=O)S(C)(=O)=O; -134
formyl: C=CC(OC(=O)CC=O)S(C)(=O)=O; CCC(OC(=O)CC=O)S(C)(=O)=O; -133
2-thienyl: C=CC(OC(=O)Cc1cccs1)S(C)(=O)=O; CCC(OC(=O)Cc1cccs1)S(C)(=O)=O; -128